Calculated geometry (gas phase, Å, at the energy minimum)

20
C8H7F2NO2
C 2.1504 -0.9536 -0.2943
C -1.1703 1.7773 1.2529
H -3.0112 -1.0688 1.2932
O 3.0911 -1.3397 -0.9445
N 1.0017 -0.4105 -0.8122
H 0.7147 2.0042 0.2306
C -0.1041 1.3432 0.4747
F 0.7195 1.0172 -2.5596
O 2.0990 -1.0039 1.0473
H 2.9375 -1.3941 1.3179
C -2.1977 -0.3951 1.0663
F -0.1740 -0.9454 -2.6843
C -2.2155 0.9090 1.5490
H -1.1853 2.7918 1.6239
C 0.9093 -0.2794 -2.2187
C -0.0918 0.0372 0.0022
C -1.1336 -0.8352 0.2885
H -1.1043 -1.8433 -0.0989
H 1.8090 -0.6596 -2.6874
H -3.0443 1.2488 2.1533
SMILES: O=C(O)N(c1ccccc1)C(F)F

27
C11H13NO2
N -0.6686 0.6037 0.7186
H -1.0024 2.5436 -2.8453
H 2.4909 -3.6378 0.6959
C -1.2723 0.6336 -1.8033
H -1.4004 -1.8936 0.2343
H 0.0781 -3.8872 0.2093
H 1.2162 1.2112 -1.2025
H -2.3362 0.5629 -2.0176
C 1.8451 -2.7714 0.7032
H 0.1347 1.3173 -3.4380
O -2.0996 1.9395 1.9073
C -0.3430 -1.7986 0.4387
C 1.5379 -0.4004 1.0018
O -1.0837 0.1860 2.8858
C -1.3467 0.9931 1.8307
H -0.8166 -0.3545 -1.8639
H 0.7127 2.9107 -1.0255
C 0.3781 1.9045 -1.2664
C 2.3683 -1.5154 0.9905
H 3.4209 -1.4034 1.2081
C 0.4889 -2.9120 0.4285
H 1.9289 0.5807 1.2325
H -1.5406 2.1575 -0.2756
C 0.1819 -0.5432 0.7275
C -0.8466 1.3552 -0.5103
H -1.6085 0.5504 3.6064
C -0.4173 1.6680 -2.5709
SMILES: O=C(O)N(c1ccccc1)C1CCC1

27
C13H10FNO2
H -1.0667 -4.4423 0.5587
C 0.0608 -1.2622 0.3646
C -1.2989 2.5412 -1.2861
C -1.5019 -2.9030 1.9895
C -0.1409 -2.5962 0.0157
C 0.3878 0.9732 -0.5782
C -0.5149 3.5608 -0.7768
H 1.2796 4.1519 0.2202
H -1.4235 0.4152 -1.5713
C -0.8356 1.2358 -1.1848
O 2.4907 0.1447 -1.8759
H 2.0975 1.7964 0.4112
N 0.8266 -0.3833 -0.4589
C 1.1512 2.0139 -0.0623
C -0.5233 -0.7504 1.5218
C -1.3040 -1.5698 2.3275
H -1.7514 -1.1627 3.2229
C 0.7040 3.3250 -0.1670
H -2.1069 -3.5408 2.6173
O 2.4295 -1.9310 -1.0184
F -0.9546 4.8249 -0.8748
H -2.2434 2.7727 -1.7547
C 1.9518 -0.8253 -1.1017
H 3.2582 -0.2715 -2.2836
H 0.3166 -2.9957 -0.8745
C -0.9166 -3.4080 0.8338
H -0.3721 0.2865 1.7860
SMILES: O=C(O)N(c1ccccc1)c1ccc(F)cc1

17
C6H4F3NO3
H -1.1132 -3.0808 0.1375
N 0.5366 -0.6063 -0.5528
O -0.8874 -2.1491 0.2388
O 0.6168 -2.7626 -1.3240
C -0.9199 1.7566 1.7439
F 2.6915 -0.8450 -1.2624
C -1.6572 1.8291 0.6084
H -1.0762 2.3264 2.6417
O -1.1847 0.9701 -0.3303
H 0.8681 0.4387 2.1601
C -0.1212 0.3406 0.2357
F 1.2000 -0.3863 -2.7325
C 0.1250 -1.9327 -0.6136
C 0.0924 0.7775 1.4977
C 1.5555 -0.1931 -1.4689
F 1.7835 1.1020 -1.2987
H -2.5095 2.4148 0.3195
SMILES: O=C(O)N(c1ccco1)C(F)(F)F

17
C6H5F2NO2S
H 2.8557 2.1260 0.5759
S 0.7263 -0.4828 1.8414
O -3.0252 -0.6375 -0.9069
C 2.0103 0.6416 1.8937
H -3.1422 1.0536 0.6093
F 0.3007 -1.1642 -2.3451
C 1.1109 1.0156 -0.2076
F 0.1650 -2.6127 -0.7479
O -2.2036 0.8366 0.5823
H 2.6319 0.7082 2.7702
C -0.5087 -1.6153 -1.3591
N -0.7857 -0.5743 -0.4322
C 0.2886 0.0309 0.2584
C 2.1059 1.3689 0.7401
C -2.0952 -0.1627 -0.3044
H 0.9991 1.4558 -1.1858
H -1.4339 -1.9879 -1.7824
SMILES: O=C(O)N(c1cccs1)C(F)F

24
C9H11NO2S
H 1.5557 0.9245 0.9339
H -0.8199 1.7734 0.1005
C -0.3932 0.0364 1.3423
C -0.3377 0.0507 -2.0241
C 0.5682 0.2401 -3.1015
H 0.4641 2.9527 1.8746
C 0.2341 -0.6017 -0.9691
H -2.0743 1.5471 1.3467
C -1.0196 1.4232 1.1126
H -1.3709 0.3623 -2.0241
C -0.9098 -2.1715 0.4738
S 1.8888 -0.9818 -1.2861
C 0.0381 1.9781 2.0944
H -0.8676 -0.4645 2.1812
H 0.3116 0.7265 -4.0292
H -0.3255 1.9662 3.1199
N -0.3639 -0.9363 0.2597
O -1.4326 -2.5364 1.5015
H -1.2054 -3.7971 -0.3521
O -0.8025 -2.9627 -0.6152
C 0.9047 0.7350 1.7868
H 2.6734 -0.2700 -3.4785
H 1.4765 0.2771 2.5903
C 1.8077 -0.2714 -2.8384
SMILES: O=C(O)N(c1cccs1)C1CCC1